Computed reaction enthalpies from bond strengths (isolated molecules, 298.15 K, bond dissociation enthalpies in kJ/mol, from a machine-learned potential, ±2 kJ/mol)

CC(=O)Nc1ccnc(C(N)=O)c1 + [H][H] (hydrogen) → C (methane) + NC(=O)c1cc(NC=O)ccn1; broken C-C in CC(=O)Nc1ccnc(C(N)=O)c1 372, H-H in [H][H] (hydrogen) 435; formed C-H in C (methane) 438, C-H in NC(=O)c1cc(NC=O)ccn1 396; ΔH 807 - 834 = -27 kJ/mol

CC(=O)Nc1ccnc(Cl)c1 + [H][H] (hydrogen) → Clc1ccccn1 (2-chloropyridine) + CC(N)=O (acetamide); broken C-N in CC(=O)Nc1ccnc(Cl)c1 464, H-H in [H][H] (hydrogen) 435; formed C-H in Clc1ccccn1 (2-chloropyridine) 471, N-H in CC(N)=O (acetamide) 467; ΔH 899 - 938 = -39 kJ/mol

CC(=O)Nc1ccnc(N(C)C)c1 + F (hydrogen fluoride) → CN(C)c1cc(F)ccn1 + CC(N)=O (acetamide); broken C-N in CC(=O)Nc1ccnc(N(C)C)c1 464, F-H in F (hydrogen fluoride) 570; formed C-F in CN(C)c1cc(F)ccn1 530, N-H in CC(N)=O (acetamide) 467; ΔH 1034 - 997 = 37 kJ/mol